**Conformers of C[Si](C)(C)[SiH2]OCC(F)F, calculated (gas phase, atoms numbered as in the SMILES, hydrogens last, machine-learned potential, ±0.004 eV)**

conformer	shape	relative energy (eV)
1	C1-Si2-Si5-O6 59°; Si2-Si5-O6-C7 -60°; Si5-O6-C7-C8 125°; O6-C7-C8-F9 175°	0.000
2	C1-Si2-Si5-O6 -62°; Si2-Si5-O6-C7 178°; Si5-O6-C7-C8 -172°; O6-C7-C8-F9 70°	0.003
3	C1-Si2-Si5-O6 -56°; Si2-Si5-O6-C7 -158°; Si5-O6-C7-C8 -92°; O6-C7-C8-F9 -175°	0.014
4	C1-Si2-Si5-O6 66°; Si2-Si5-O6-C7 136°; Si5-O6-C7-C8 -107°; O6-C7-C8-F9 -177°	0.020
5	C1-Si2-Si5-O6 50°; Si2-Si5-O6-C7 123°; Si5-O6-C7-C8 -90°; O6-C7-C8-F9 60°	0.056